Proton affinities of CC(=O)Nc1cc[nH]c(=O)c1, computed (isolated molecules, 298.15 K, machine-learned potential, ±2 kJ/mol):

ion formed	atom	proton affinity (kJ/mol)
CC(=[OH+])Nc1cc[nH]c(=O)c1	O	868.5